Reaction enthalpies from bond strengths (computed, isolated molecules, 298.15 K, bond dissociation enthalpies in kcal/mol, ±0.5 kcal/mol)

CC(=O)OC=CC=CC=O + chlorine, ClCl → O=CC=CCl + CC(=O)OC=CCl; broken C-C in CC(=O)OC=CC=CC=O 121.3, Cl-Cl in chlorine, ClCl 57.8; formed C-Cl in O=CC=CCl 95.1, C-Cl in CC(=O)OC=CCl 95.9; ΔH 179.1 - 191.0 = -11.9 kcal/mol

CC(=O)OC=CC=CCl + methane, C → CC=CCl + vinyl acetate, C=COC(C)=O; broken C-C in CC(=O)OC=CC=CCl 120.5, C-H in methane, C 104.7; formed C-C in CC=CCl 103.2, C-H in vinyl acetate, C=COC(C)=O 114.1; ΔH 225.2 - 217.3 = 7.9 kcal/mol